Vibrations, computed (isolated molecules, harmonic):

O=[N+]([O-])/C=C/C=C/C(F)(F)F, C5H4F3NO2

Harmonic vibrations (cm^-1): 35, 68, 79, 89, 192, 192, 267, 273, 366, 429, 464, 554, 574, 577, 699, 710, 755, 845, 881, 884, 974, 989, 1020, 1139, 1188, 1202, 1236, 1301, 1316, 1333, 1352, 1391, 1589, 1676, 1722, 3189, 3199, 3202, 3251
Zero-point energy: 246.4 kJ/mol
Entropy at 298.15 K (vibrations below 60 cm^-1 counted as 60): 428.4 J/(mol K)
Rotational constants (GHz): 3.706, 0.334, 0.324

O=[N+]([O-])/C=C\C=C\C(F)(F)F, C5H4F3NO2

Harmonic vibrations (cm^-1): 28, 30, 85, 114, 146, 219, 296, 337, 350, 447, 454, 560, 576, 615, 696, 699, 796, 828, 878, 890, 938, 981, 1024, 1108, 1181, 1184, 1260, 1298, 1318, 1341, 1378, 1416, 1587, 1667, 1714, 3167, 3194, 3252, 3258
Zero-point energy: 247.1 kJ/mol
Entropy at 298.15 K (vibrations below 60 cm^-1 counted as 60): 424.6 J/(mol K)
Rotational constants (GHz): 3.067, 0.415, 0.391

CC(=O)[C@@H]1CCN[C@H]2[C@@H]1NC[C@]2(NO)C(F)F, C10H17F2N3O2

Harmonic vibrations (cm^-1): 48, 60, 79, 110, 125, 142, 153, 173, 186, 219, 238, 274, 301, 307, 323, 354, 385, 403, 435, 470, 516, 530, 557, 576, 611, 659, 664, 719, 729, 802, 811, 837, 869, 892, 900, 917, 938, 962, 982, 998, 1010, 1023, 1028, 1066, 1091, 1102, 1108, 1129, 1157, 1162, 1172, 1192, 1213, 1218, 1246, 1259, 1299, 1307, 1322, 1330, 1347, 1358, 1368, 1378, 1387, 1391, 1397, 1400, 1412, 1423, 1471, 1479, 1484, 1488, 1495, 1498, 1503, 1545, 1770, 3001, 3028, 3041, 3044, 3045, 3052, 3072, 3095, 3099, 3118, 3126, 3143, 3162, 3494, 3498, 3504, 3660
Zero-point energy: 750.4 kJ/mol
Entropy at 298.15 K (vibrations below 60 cm^-1 counted as 60): 524.5 J/(mol K)
Rotational constants (GHz): 0.803, 0.336, 0.274

CC(=O)OCOC(=O)NCCO, C6H11NO5

Harmonic vibrations (cm^-1): 58, 66, 80, 94, 98, 122, 158, 170, 211, 268, 333, 358, 415, 440, 486, 515, 538, 583, 607, 652, 726, 787, 836, 862, 885, 948, 1016, 1048, 1068, 1075, 1116, 1133, 1144, 1185, 1243, 1276, 1308, 1345, 1369, 1398, 1406, 1418, 1435, 1461, 1482, 1487, 1490, 1493, 1502, 1516, 1792, 1817, 3013, 3064, 3065, 3089, 3125, 3130, 3147, 3183, 3201, 3647, 3782
Zero-point energy: 489.0 kJ/mol
Entropy at 298.15 K (vibrations below 60 cm^-1 counted as 60): 471.9 J/(mol K)
Rotational constants (GHz): 1.246, 0.780, 0.580

C=CCC/C(=N/C)c1ccc(F)cc1, C12H14FN

Harmonic vibrations (cm^-1): 28, 52, 65, 79, 104, 131, 171, 180, 228, 254, 310, 368, 387, 410, 421, 440, 458, 519, 580, 632, 641, 665, 675, 751, 834, 836, 853, 854, 927, 935, 954, 965, 981, 1012, 1015, 1033, 1037, 1087, 1111, 1121, 1140, 1176, 1179, 1228, 1240, 1266, 1297, 1314, 1323, 1326, 1352, 1373, 1434, 1438, 1458, 1476, 1490, 1494, 1510, 1549, 1635, 1655, 1693, 1706, 3021, 3030, 3040, 3078, 3095, 3107, 3113, 3137, 3148, 3186, 3193, 3216, 3216, 3232
Zero-point energy: 608.1 kJ/mol
Entropy at 298.15 K (vibrations below 60 cm^-1 counted as 60): 491.1 J/(mol K)
Rotational constants (GHz): 0.997, 0.443, 0.398